## Enthalpies of isomers, calculated (gas phase, 298.15 K, machine-learned potential, ±0.2 kcal/mol)

### C10H16O4

isomer                                 relative enthalpy (kcal/mol)
O=C[C@@H]1CC[C@H](CCO)C[C@@H]1C(=O)O   0.7
O=C[C@@H]1CC[C@@H](CCO)C[C@@H]1C(=O)O  0.6
O=C[C@@H]1CC[C@H](CCO)C[C@H]1C(=O)O    0.6
O=C[C@@H]1CC[C@@H](CCO)C[C@H]1C(=O)O   0.0

### C8H13ClO2

isomer                       relative enthalpy (kcal/mol)
CC(C)C(=O)/C=C\[C@@H](O)CCl  0.4
CC(C)C(=O)/C=C/[C@@H](O)CCl  0.0